Effects of one substituent (calculated, isolated molecules, 298.15 K, machine-learned potential, ±0.5 kcal/mol)

**Bond dissociation enthalpy**

substituent: molecule, product, bond dissociation enthalpy (kcal/mol)
- vinyl: C=CCOC(=O)C(N)O, C=CC[O] + NC(O)[C]=O, 101.7
- acetoxy: CC(=O)OCOC(=O)C(N)O, CC(=O)OC[O] + NC(O)[C]=O, 97.8
- trifluoromethyl: NC(O)C(=O)OCC(F)(F)F, NC(O)[C]=O + [O]CC(F)(F)F, 100.6
- methoxy: COCOC(=O)C(N)O, COC[O] + NC(O)[C]=O, 98.7
- hydroxy: NC(O)C(=O)OCO, NC(O)[C]=O + [O]CO, 100.2

- amino: CC(=O)OCCN, [CH2]OC(C)=O + [CH2]N, 82.8
- mercapto: CC(=O)OCCS, [CH2]OC(C)=O + [CH2]S, 83.5
- chloromethyl: CC(=O)OCCCCl, [CH2]OC(C)=O + [CH2]CCl, 89.5
- methoxy: COCCOC(C)=O, [CH2]OC + [CH2]OC(C)=O, 85.7
- isopropyl: CC(=O)OCCC(C)C, [CH2]OC(C)=O + [CH2]C(C)C, 89.4

**Deprotonation enthalpy**

substituent: molecule, product, deprotonation enthalpy (kcal/mol)
- methoxycarbonyl: COC(=O)CC(O)CC(F)(F)F, COC(=O)[CH-]C(O)CC(F)(F)F, 357.3
- formyl: O=CCC(O)CC(F)(F)F, O=C[CH-]C(O)CC(F)(F)F, 347.3
- cyano: N#CCC(O)CC(F)(F)F, N#C[CH-]C(O)CC(F)(F)F, 356.6
- acetyl: CC(=O)CC(O)CC(F)(F)F, CC(=O)[CH-]C(O)CC(F)(F)F, 350.2
- carbamoyl: NC(=O)CC(O)CC(F)(F)F, NC(=O)[CH-]C(O)CC(F)(F)F, 359.6